# Conformers of C=C[C@@H]1[C@@H](/C=N\O)CCN(C(=O)O)C[C@@]1(NC(F)F)C(C)(C)C, computed (gas phase, atoms numbered as in the SMILES, hydrogens last, ±0.4 kJ/mol)

{"conformer": "1", "shape": "C1-C2-C3-C4 -100°; C3-C4-C5-N6 68°; C5-N6-O7-H30 179°; C9-N10-C11-O12 -175°; N10-C11-O13-H35 -178°", "relative_energy_kj_per_mol": 0.0}
{"conformer": "2", "shape": "C1-C2-C3-C4 -106°; C3-C4-C5-N6 -155°; C5-N6-O7-H30 178°; C9-N10-C11-O12 -171°; N10-C11-O13-H35 179°", "relative_energy_kj_per_mol": 1.9}
{"conformer": "3", "shape": "C1-C2-C3-C4 -108°; C3-C4-C5-N6 -139°; C5-N6-O7-H30 178°; C9-N10-C11-O12 -166°; N10-C11-O13-H35 178°", "relative_energy_kj_per_mol": 3.9}
{"conformer": "4", "shape": "C1-C2-C3-C4 -110°; C3-C4-C5-N6 72°; C5-N6-O7-H30 179°; C9-N10-C11-O12 164°; N10-C11-O13-H35 -177°", "relative_energy_kj_per_mol": 4.6}
{"conformer": "5", "shape": "C1-C2-C3-C4 31°; C3-C4-C5-N6 -155°; C5-N6-O7-H30 179°; C9-N10-C11-O12 8°; N10-C11-O13-H35 -180°", "relative_energy_kj_per_mol": 7.7}